Computed bond dissociation enthalpy by substituent (isolated molecules, 298.15 K, ±0.5 kcal/mol):

substituent: molecule, product, bond dissociation enthalpy (kcal/mol)
- 4-nitrophenyl: NCC(CN)c1ccc([N+](=O)[O-])cc1, N[CH]C(CN)c1ccc([N+](=O)[O-])cc1 + [H], 90.5
- cyclopropyl: NCC(CN)C1CC1, N[CH]C(CN)C1CC1 + [H], 90.6
- amino: NCC(N)CN, N[CH]C(N)CN + [H], 91.5
- cyano: N#CC(CN)CN, N#CC([CH]N)CN + [H], 91.7
- aminomethyl: NCC(CN)CN, N[CH]C(CN)CN + [H], 91.8
- hydroxy: NCC(O)CN, N[CH]C(O)CN + [H], 92.1
- H: NCCCN, N[CH]CCN + [H], 92.3
- ethynyl: C#CC(CN)CN, C#CC([CH]N)CN + [H], 93.6

- tert-butyl: CC(C)(C)C(C(N)=O)c1ccccc1, CC(C)(C)C(C(N)=O)c1[c]cccc1 + [H], 112.2
- methylthio: CSC(C(N)=O)c1ccccc1, CSC(C(N)=O)c1[c]cccc1 + [H], 112.2
- mercapto: NC(=O)C(S)c1ccccc1, NC(=O)C(S)c1[c]cccc1 + [H], 112.7
- H: NC(=O)Cc1ccccc1, NC(=O)Cc1[c]cccc1 + [H], 112.8
- 4-methoxyphenyl: COc1ccc(C(C(N)=O)c2ccccc2)cc1, COc1ccc(C(C(N)=O)c2[c]cccc2)cc1 + [H], 112.9
- 2-furyl: NC(=O)C(c1ccccc1)c1ccco1, NC(=O)C(c1[c]cccc1)c1ccco1 + [H], 113.1
- trifluoromethoxy: NC(=O)C(OC(F)(F)F)c1ccccc1, NC(=O)C(OC(F)(F)F)c1[c]cccc1 + [H], 113.4